**Deprotonation enthalpies (computed, gas phase, 298.15 K, ±2 kJ/mol)**

ClCC1C=CNC=C1

| ion formed | atom | deprotonation enthalpy (kJ/mol) |
| --- | --- | --- |
| ClCC1C=C[N-]C=C1 | N | 1488 |

CC(=O)CCCCCF

| ion formed | atom | deprotonation enthalpy (kJ/mol) |
| --- | --- | --- |
| CC(=O)[CH-]CCCCF | C | 1504 |
| [CH2-]C(=O)CCCCCF | C | 1523 |